# Enthalpies of homolysis, computed (isolated molecules, 298.15 K, some bonds left out, ±2 kJ/mol)

## O=C1CC(C2CC2)CCN1F

| bond | radicals formed | enthalpy of homolysis (kJ/mol) |
| --- | --- | --- |
| C-H | O=C1CC(C2[CH]C2)CCN1F + [H] (hydrogen atom) | 457 |
| C-H | O=C1CC([C]2CC2)CCN1F + [H] (hydrogen atom) | 447 |
| C-H | O=C1CC(C2CC2)[CH]CN1F + [H] (hydrogen atom) | 422 |
| C-C | O=C1C[CH]CCN1F + [CH]1CC1 | 413 |
| C-H | O=C1C[C](C2CC2)CCN1F + [H] (hydrogen atom) | 403 |
| C-H | O=C1[CH]C(C2CC2)CCN1F + [H] (hydrogen atom) | 398 |
| C-H | O=C1CC(C2CC2)C[CH]N1F + [H] (hydrogen atom) | 396 |
| F-N | O=C1CC(C2CC2)CC[N]1 + [F] (fluorine atom) | 301 |

## O=C(OO)c1ccc(O)cc1

| bond | radicals formed | enthalpy of homolysis (kJ/mol) |
| --- | --- | --- |
| C-H | O=C(OO)c1[c]cc(O)cc1 + [H] (hydrogen atom) | 477 |
| C-H | O=C(OO)c1c[c]c(O)cc1 + [H] (hydrogen atom) | 477 |
| C-O | O=C(OO)c1cc[c]cc1 + [OH] (hydroxyl radical) | 472 |
| O-H | [O]OC(=O)c1ccc(O)cc1 + [H] (hydrogen atom) | 406 |
| O-H | [O]c1ccc(C(=O)OO)cc1 + [H] (hydrogen atom) | 378 |
| C-O | O=[C]c1ccc(O)cc1 + [O]O | 344 |
| O-O | [O]C(=O)c1ccc(O)cc1 + [OH] (hydroxyl radical) | 190 |

## CC(=O)OC1NC(=O)C1OC(C)=O

| bond | radicals formed | enthalpy of homolysis (kJ/mol) |
| --- | --- | --- |
| N-H | CC(=O)OC1[N]C(=O)C1OC(C)=O + [H] (hydrogen atom) | 473 |
| C-H | CC(=O)O[C]1NC(=O)C1OC(C)=O + [H] (hydrogen atom) | 422 |
| C-H | [CH2]C(=O)OC1NC(=O)C1OC(C)=O + [H] (hydrogen atom) | 413 |
| C-H | [CH2]C(=O)OC1C(=O)NC1OC(C)=O + [H] (hydrogen atom) | 413 |
| C-H | CC(=O)O[C]1C(=O)NC1OC(C)=O + [H] (hydrogen atom) | 411 |
| C-O | C[C]=O (acetyl radical) + CC(=O)OC1C(=O)NC1[O] | 410 |
| C-C | CC(=O)OC1NC(=O)C1O[C]=O + [CH3] (methyl radical) | 404 |
| C-C | [CH3] (methyl radical) + CC(=O)OC1C(=O)NC1O[C]=O | 403 |
| C-O | CC([O])=O + CC(=O)OC1[CH]NC1=O | 384 |
| C-O | CC(=O)OC1[CH]C(=O)N1 + CC([O])=O | 365 |